Enthalpies of isomers, calculated (isolated molecules, 298.15 K):

**C9H11NO2S2 (±0.6 kcal/mol)**

{"isomer": "Nc1ccc(CSSCC(=O)O)cc1", "delta_h_relative_to_the_lowest_isomer_listed_kcal_per_mol": 0.0}
{"isomer": "CC(=O)OCSSCc1ccncc1", "delta_h_relative_to_the_lowest_isomer_listed_kcal_per_mol": 14.8}
{"isomer": "CS(=O)(=O)[C@H]1SCCc2ccncc21", "delta_h_relative_to_the_lowest_isomer_listed_kcal_per_mol": 25.2}

**C10H14O3S (±0.6 kcal/mol)**

{"isomer": "CS(=O)(=O)OCCCc1ccccc1", "delta_h_relative_to_the_lowest_isomer_listed_kcal_per_mol": 0.0}
{"isomer": "COc1ccc(CCS(C)(=O)=O)cc1", "delta_h_relative_to_the_lowest_isomer_listed_kcal_per_mol": 10.9}
{"isomer": "C[S@](=O)C[C@@H](CO)Oc1ccccc1", "delta_h_relative_to_the_lowest_isomer_listed_kcal_per_mol": 24.3}
{"isomer": "C[S@](=O)[C@H](CO)COc1ccccc1", "delta_h_relative_to_the_lowest_isomer_listed_kcal_per_mol": 25.6}

**C9H16O2 (±0.2 kcal/mol)**

{"isomer": "C=C[C@H](C)OC/C=C/CCO", "delta_h_relative_to_the_lowest_isomer_listed_kcal_per_mol": 0.0}
{"isomer": "C=C[C@H](C)OC/C=C\\CCO", "delta_h_relative_to_the_lowest_isomer_listed_kcal_per_mol": 1.3}

**C11H22N2O3SSi (±0.3 kcal/mol)**

{"isomer": "CC(=O)C[Si](C)(C)[C@H]1CC[C@@]2(S(N)(=O)=O)CN[C@@H]12", "delta_h_relative_to_the_lowest_isomer_listed_kcal_per_mol": 0.0}
{"isomer": "CC(=O)C[Si](C)(C)[C@H]1CC[C@]2(S(N)(=O)=O)CN[C@H]12", "delta_h_relative_to_the_lowest_isomer_listed_kcal_per_mol": 2.5}
{"isomer": "CC(=O)C[Si](C)(C)[C@H]1CC[C@@]2(S(N)(=O)=O)CN[C@H]12", "delta_h_relative_to_the_lowest_isomer_listed_kcal_per_mol": 29.5}
{"isomer": "CC(=O)C[Si](C)(C)[C@H]1CC[C@]2(S(N)(=O)=O)CN[C@@H]12", "delta_h_relative_to_the_lowest_isomer_listed_kcal_per_mol": 34.9}